## Calculated conformers of NCC(=C=O)C[N+](=O)[O-] (isolated molecules, atoms numbered as in the SMILES, hydrogens last, from a machine-learned potential, ±0.4 kJ/mol)

conformer	shape	ΔE (kJ/mol)
1	H10-N1-C2-C3 -66°; N1-C2-C3-C4 125°; C2-C3-C6-N7 81°; C3-C6-N7-O8 -157°	0.00
2	H10-N1-C2-C3 -165°; N1-C2-C3-C4 -119°; C2-C3-C6-N7 81°; C3-C6-N7-O8 -78°	1.34
3	H10-N1-C2-C3 -63°; N1-C2-C3-C4 -109°; C2-C3-C6-N7 -78°; C3-C6-N7-O8 106°	2.19
4	H10-N1-C2-C3 -52°; N1-C2-C3-C4 130°; C2-C3-C6-N7 -66°; C3-C6-N7-O8 -98°	3.49
5	H10-N1-C2-C3 175°; N1-C2-C3-C4 -91°; C2-C3-C6-N7 -77°; C3-C6-N7-O8 -97°; hydrogen bond N1-H···O9 2.29 Å	7.18